# Bond dissociation enthalpies (calculated, gas phase, 298.15 K, ±0.02 eV)

## NC1CCCO1

| bond | radicals formed | bond dissociation enthalpy (eV) |
| --- | --- | --- |
| N-H | [NH]C1CCCO1 + hydrogen atom, [H] | 4.427 |
| C-H | NC1[CH]CCO1 + hydrogen atom, [H] | 4.283 |
| C-H | NC1C[CH]CO1 + hydrogen atom, [H] | 4.243 |
| C-H | N[C]1CCCO1 + hydrogen atom, [H] | 4.059 |
| C-H | NC1CC[CH]O1 + hydrogen atom, [H] | 4.039 |
| C-N | amino radical, [NH2] + [CH]1CCCO1 | 3.794 |

## CC#Cc1cc(C(N)=O)on1

| bond | radicals formed | bond dissociation enthalpy (eV) |
| --- | --- | --- |
| C-C | [C]#CC + NC(=O)c1c[c]no1 | 6.190 |
| C-C | methyl radical, [CH3] + [C]#Cc1cc(C(N)=O)on1 | 5.554 |
| C-H | CC#Cc1[c]c(C(N)=O)on1 + hydrogen atom, [H] | 5.345 |
| N-H | CC#Cc1cc(C([NH])=O)on1 + hydrogen atom, [H] | 4.996 |
| C-C | CC#Cc1c[c]on1 + N[C]=O | 4.638 |
| C-N | CC#Cc1cc([C]=O)on1 + amino radical, [NH2] | 4.471 |
| C-H | [CH2]C#Cc1cc(C(N)=O)on1 + hydrogen atom, [H] | 3.894 |

## CC(N=[N+]=[N-])c1ccc(C#N)cc1

| bond | radicals formed | bond dissociation enthalpy (eV) |
| --- | --- | --- |
| C-C | CC(N=[N+]=[N-])c1cc[c]cc1 + [C]#N | 5.793 |
| C-H | CC(N=[N+]=[N-])c1c[c]c(C#N)cc1 + hydrogen atom, [H] | 4.967 |
| C-H | CC(N=[N+]=[N-])c1[c]cc(C#N)cc1 + hydrogen atom, [H] | 4.920 |
| C-H | [CH2]C(N=[N+]=[N-])c1ccc(C#N)cc1 + hydrogen atom, [H] | 4.481 |
| C-C | C[CH]N=[N+]=[N-] + N#Cc1cc[c]cc1 | 4.057 |
| C-H | C[C](N=[N+]=[N-])c1ccc(C#N)cc1 + hydrogen atom, [H] | 3.600 |
| C-C | methyl radical, [CH3] + N#Cc1ccc([CH]N=[N+]=[N-])cc1 | 3.078 |
| C-N | C[CH]c1ccc(C#N)cc1 + [N]=[N+]=[N-] | 2.565 |

## CC(=O)CCCCCC(F)(F)F

| bond | radicals formed | bond dissociation enthalpy (eV) |
| --- | --- | --- |
| C-F | CC(=O)CCCCC[C](F)F + fluorine atom, [F] | 5.549 |
| C-C | [CH2]CCCCC(C)=O + F[C](F)F | 4.407 |
| C-H | CC(=O)CCCC[CH]C(F)(F)F + hydrogen atom, [H] | 4.394 |
| C-H | CC(=O)CCC[CH]CC(F)(F)F + hydrogen atom, [H] | 4.318 |
| C-H | CC(=O)CC[CH]CCC(F)(F)F + hydrogen atom, [H] | 4.281 |
| C-H | CC(=O)C[CH]CCCC(F)(F)F + hydrogen atom, [H] | 4.277 |
| C-H | [CH2]C(=O)CCCCCC(F)(F)F + hydrogen atom, [H] | 4.179 |
| C-C | [CH2]CCCC(C)=O + [CH2]C(F)(F)F | 4.024 |
| C-H | CC(=O)[CH]CCCCC(F)(F)F + hydrogen atom, [H] | 3.992 |
| C-C | [CH2]CCC(C)=O + [CH2]CC(F)(F)F | 3.902 |
| C-C | [CH2]CC(C)=O + [CH2]CCC(F)(F)F | 3.868 |
| C-C | methyl radical, [CH3] + O=[C]CCCCCC(F)(F)F | 3.661 |
| C-C | [CH2]C(C)=O + [CH2]CCCC(F)(F)F | 3.633 |
| C-C | acetyl radical, C[C]=O + [CH2]CCCCC(F)(F)F | 3.624 |